## Calculated enthalpies of homolysis (gas phase, 298.15 K, some bonds left out, ±2 kJ/mol)

### O=C(C=CCS)CO

bond: radicals formed; enthalpy of homolysis (kJ/mol)
- C-C: O=[C]CO + [CH]=CCS; 415.7
- C-C: [CH]=CC(=O)CO + [CH2]S; 398.7
- C-S: [CH2]C=CC(=O)CO + sulfanyl radical, [SH]; 238.5
- C-C: O=[C]C=CCS + [CH2]O; 343.9
- C-O: [CH2]C(=O)C=CCS + hydroxyl radical, [OH]; 378.3
- C-H: O=C([C]=CCS)CO + hydrogen atom, [H]; 462.3
- C-H: O=C(C=[C]CS)CO + hydrogen atom, [H]; 453.1
- C-H: O=C(C=C[CH]S)CO + hydrogen atom, [H]; 331.9
- S-H: O=C(C=CC[S])CO + hydrogen atom, [H]; 367.7
- C-H: O=C([CH]O)C=CCS + hydrogen atom, [H]; 333.4
- O-H: [O]CC(=O)C=CCS + hydrogen atom, [H]; 452.9

### O=CCC(=O)C=CCO

- C-C: formyl radical, [CH]=O + [CH2]C(=O)C=CCO; 320.0
- C-C: [CH2]C=O + O=[C]C=CCO; 315.0
- C-C: O=[C]CC=O + [CH]=CCO; 408.3
- C-C: [CH]=CC(=O)CC=O + [CH2]O; 411.5
- C-O: [CH2]C=CC(=O)CC=O + hydroxyl radical, [OH]; 319.7
- C-H: O=[C]CC(=O)C=CCO + hydrogen atom, [H]; 374.8
- C-H: O=C[CH]C(=O)C=CCO + hydrogen atom, [H]; 378.9
- C-H: O=CCC(=O)[C]=CCO + hydrogen atom, [H]; 463.0
- C-H: O=CCC(=O)C=[C]CO + hydrogen atom, [H]; 450.1
- C-H: O=CCC(=O)C=C[CH]O + hydrogen atom, [H]; 285.5
- O-H: [O]CC=CC(=O)CC=O + hydrogen atom, [H]; 442.5

### O=CCC(=O)C=CCS

- C-C: formyl radical, [CH]=O + [CH2]C(=O)C=CCS; 321.7
- C-C: [CH2]C=O + O=[C]C=CCS; 315.3
- C-C: O=[C]CC=O + [CH]=CCS; 408.9
- C-C: [CH]=CC(=O)CC=O + [CH2]S; 400.5
- C-S: [CH2]C=CC(=O)CC=O + sulfanyl radical, [SH]; 240.7
- C-H: O=[C]CC(=O)C=CCS + hydrogen atom, [H]; 375.4
- C-H: O=C[CH]C(=O)C=CCS + hydrogen atom, [H]; 382.2
- C-H: O=CCC(=O)[C]=CCS + hydrogen atom, [H]; 461.3
- C-H: O=CCC(=O)C=[C]CS + hydrogen atom, [H]; 456.8
- C-H: O=CCC(=O)C=C[CH]S + hydrogen atom, [H]; 331.8
- S-H: O=CCC(=O)C=CC[S] + hydrogen atom, [H]; 367.2

### O=CCC=CC(=O)CS

- C-C: formyl radical, [CH]=O + [CH2]C=CC(=O)CS; 272.8
- C-C: [CH2]C=O + [CH]=CC(=O)CS; 392.2
- C-C: [CH]=CCC=O + O=[C]CS; 404.1
- C-C: O=[C]C=CCC=O + [CH2]S; 321.3
- C-S: [CH2]C(=O)C=CCC=O + sulfanyl radical, [SH]; 286.0
- C-H: O=[C]CC=CC(=O)CS + hydrogen atom, [H]; 375.1
- C-H: O=C[CH]C=CC(=O)CS + hydrogen atom, [H]; 334.8
- C-H: O=CC[C]=CC(=O)CS + hydrogen atom, [H]; 453.2
- C-H: O=CCC=[C]C(=O)CS + hydrogen atom, [H]; 464.4
- C-H: O=CCC=CC(=O)[CH]S + hydrogen atom, [H]; 336.4
- S-H: O=CCC=CC(=O)C[S] + hydrogen atom, [H]; 366.4

### C#CCC(=O)C=CO

- C-C: [C]#C + [CH2]C(=O)C=CO; 492.2
- C-C: C#C[CH2] + O=[C]C=CO; 317.1
- C-C: C#CC[C]=O + [CH]=CO; 455.0
- C-O: [CH]=CC(=O)CC#C + hydroxyl radical, [OH]; 503.0
- C-H: [C]#CCC(=O)C=CO + hydrogen atom, [H]; 559.3
- C-H: C#C[CH]C(=O)C=CO + hydrogen atom, [H]; 350.6
- C-H: C#CCC(=O)[C]=CO + hydrogen atom, [H]; 489.1
- O-H: C#CCC(=O)C=C[O] + hydrogen atom, [H]; 395.9

### C#CCC(O)=CC(C)=O

- C-C: [C]#C + [CH2]C(O)=CC(C)=O; 472.8
- C-O: C#CC[C]=CC(C)=O + hydroxyl radical, [OH]; 506.5
- C-C: [CH]=C(O)CC#C + acetyl radical, C[C]=O; 457.9
- C-C: C#CCC(O)=C[C]=O + methyl radical, [CH3]; 373.9
- C-H: [C]#CCC(O)=CC(C)=O + hydrogen atom, [H]; 559.2
- C-H: C#C[CH]C(O)=CC(C)=O + hydrogen atom, [H]; 341.3
- O-H: C#CCC([O])=CC(C)=O + hydrogen atom, [H]; 401.1
- C-H: C#CCC(O)=[C]C(C)=O + hydrogen atom, [H]; 489.9
- C-H: C#CCC(O)=CC([CH2])=O + hydrogen atom, [H]; 401.7